Computed conformers (isolated molecules, atoms numbered as in the SMILES, hydrogens last, from a machine-learned potential, ±0.004 eV)

CN(C)COCS:

conformer: shape | relative energy (eV)
1: C1-N2-C4-O5 -62°; N2-C4-O5-C6 -173°; C4-O5-C6-S7 74°; O5-C6-S7-H18 69° | 0.000
2: C1-N2-C4-O5 -67°; N2-C4-O5-C6 -68°; C4-O5-C6-S7 95°; O5-C6-S7-H18 -72° | 0.040
3: C1-N2-C4-O5 -66°; N2-C4-O5-C6 -67°; C4-O5-C6-S7 179°; O5-C6-S7-H18 67° | 0.091
4: C1-N2-C4-O5 64°; N2-C4-O5-C6 179°; C4-O5-C6-S7 177°; O5-C6-S7-H18 71° | 0.092
5: C1-N2-C4-O5 170°; N2-C4-O5-C6 -67°; C4-O5-C6-S7 -173°; O5-C6-S7-H18 -75° | 0.106

O=C(Oc1cccnc1)[C@@H]1C[C@@H]2CCN[C@@H]21:

1: O1-C2-O3-C4 10°; C2-O3-C4-C5 62°; O1-C2-C10-C11 7° | 0.000
2: O1-C2-O3-C4 2°; C2-O3-C4-C5 -54°; O1-C2-C10-C11 149° | 0.075
3: O1-C2-O3-C4 -1°; C2-O3-C4-C5 103°; O1-C2-C10-C11 147° | 0.084
4: O1-C2-O3-C4 0°; C2-O3-C4-C5 -119°; O1-C2-C10-C11 148° | 0.090
5: O1-C2-O3-C4 9°; C2-O3-C4-C5 59°; O1-C2-C10-C11 5° | 0.098

O=C(Oc1cccnc1)[C@@H]1C[C@H]2CCN[C@H]21:

1: O1-C2-O3-C4 1°; C2-O3-C4-C5 126°; O1-C2-C10-C11 23° | 0.000
2: O1-C2-O3-C4 -3°; C2-O3-C4-C5 122°; O1-C2-C10-C11 -143° | 0.028
3: O1-C2-O3-C4 0°; C2-O3-C4-C5 123°; O1-C2-C10-C11 134° | 0.045
4: O1-C2-O3-C4 0°; C2-O3-C4-C5 54°; O1-C2-C10-C11 60° | 0.078
5: O1-C2-O3-C4 -1°; C2-O3-C4-C5 123°; O1-C2-C10-C11 96° | 0.092

CC(=O)Nc1ccc2nc(CO)[nH]c2c1:

1: C1-C2-N4-C5 178°; C2-N4-C5-C6 -178°; N9-C10-C11-O12 -146°; C10-C11-O12-H24 71° | 0.000
2: C1-C2-N4-C5 -179°; C2-N4-C5-C6 -178°; N9-C10-C11-O12 -170°; C10-C11-O12-H24 -174° | 0.011
3: C1-C2-N4-C5 -174°; C2-N4-C5-C6 -13°; N9-C10-C11-O12 146°; C10-C11-O12-H24 -72° | 0.089
4: C1-C2-N4-C5 176°; C2-N4-C5-C6 4°; N9-C10-C11-O12 180°; C10-C11-O12-H24 180° | 0.098
5: C1-C2-N4-C5 -1°; C2-N4-C5-C6 -179°; N9-C10-C11-O12 180°; C10-C11-O12-H24 179° | 0.213

COC[C@@H]1C(=O)NC(=O)[C@@H]1CCO:

1: C1-O2-C3-C4 -178°; O2-C3-C4-C5 58°; C8-C10-C11-C12 67°; C10-C11-C12-O13 -83°; C11-C12-O13-H26 55°; hydrogen bond O13-H···O9 1.86 Å | 0.000
2: C1-O2-C3-C4 -177°; O2-C3-C4-C5 61°; C8-C10-C11-C12 91°; C10-C11-C12-O13 -49°; C11-C12-O13-H26 -27°; hydrogen bond O13-H···O9 1.96 Å | 0.038
3: C1-O2-C3-C4 179°; O2-C3-C4-C5 -171°; C8-C10-C11-C12 70°; C10-C11-C12-O13 -79°; C11-C12-O13-H26 65°; hydrogen bond O13-H···O9 1.93 Å | 0.048
4: C1-O2-C3-C4 -177°; O2-C3-C4-C5 59°; C8-C10-C11-C12 75°; C10-C11-C12-O13 64°; C11-C12-O13-H26 -169° | 0.052
5: C1-O2-C3-C4 -175°; O2-C3-C4-C5 59°; C8-C10-C11-C12 154°; C10-C11-C12-O13 61°; C11-C12-O13-H26 84° | 0.090

COC[C@@H]1C(=O)NC(=O)[C@H]1CCO:

1: C1-O2-C3-C4 179°; O2-C3-C4-C5 -179°; C8-C10-C11-C12 -168°; C10-C11-C12-O13 -68°; C11-C12-O13-H26 80°; hydrogen bond O13-H···O2 1.87 Å | 0.000
2: C1-O2-C3-C4 -177°; O2-C3-C4-C5 61°; C8-C10-C11-C12 -50°; C10-C11-C12-O13 -46°; C11-C12-O13-H26 82°; hydrogen bond O13-H···O9 2.13 Å | 0.050
3: C1-O2-C3-C4 180°; O2-C3-C4-C5 -179°; C8-C10-C11-C12 -70°; C10-C11-C12-O13 80°; C11-C12-O13-H26 -58°; hydrogen bond O13-H···O9 1.89 Å | 0.067
4: C1-O2-C3-C4 179°; O2-C3-C4-C5 -179°; C8-C10-C11-C12 72°; C10-C11-C12-O13 -46°; C11-C12-O13-H26 -57° | 0.068
5: C1-O2-C3-C4 -170°; O2-C3-C4-C5 86°; C8-C10-C11-C12 -177°; C10-C11-C12-O13 54°; C11-C12-O13-H26 -67°; hydrogen bond O13-H···O2 2.04 Å | 0.083